Electron affinities of radicals (computed, isolated molecules, 298.15 K, ±2 kJ/mol)

{"radical": "CC(C)(C)C=CCC[NH]", "anion": "CC(C)(C)C=CCC[NH-]", "electron_affinity_kj_per_mol": 80.2}
{"radical": "COC(=O)[CH]SC[N+](=O)[O-]", "anion": "COC(=O)[CH-]SC[N+](=O)[O-]", "electron_affinity_kj_per_mol": 236.7}
{"radical": "[O]Cc1ccc(C=O)o1", "anion": "O=Cc1ccc(C[O-])o1", "electron_affinity_kj_per_mol": 250.5}